Distorted molecules: calculated positions (Å) and forces (eV/Å, ±0.009); atoms in the order of the SMILES, hydrogens last

**N/C=C\[C@@H]1C[C@H]1[N+](=O)[O-]**

Energy above the relaxed shape: 0.255 eV

17
positions, forces
N 0.619 2.197 0.591 -2.340 -2.672 -1.812
C 0.129 1.387 1.608 -0.094 0.325 -0.558
C -0.562 0.246 1.446 0.065 -0.116 0.925
C -0.791 -0.360 0.123 0.228 -0.009 0.106
C -0.604 -1.802 -0.122 0.171 -1.328 0.550
C 0.401 -0.852 -0.682 0.077 -0.142 0.475
N 0.387 -0.616 -2.106 -2.478 -0.590 -0.185
O 1.361 -0.149 -2.587 2.897 1.187 -0.892
O -0.628 -0.847 -2.763 -0.310 -0.292 0.598
H 1.359 2.758 0.787 2.320 1.763 0.786
H 0.696 1.754 -0.341 -0.094 0.514 1.035
H 0.258 1.832 2.572 0.026 -0.044 0.511
H -0.976 -0.236 2.352 0.303 0.290 -0.764
H -1.531 0.072 -0.499 -0.689 0.500 -0.545
H -0.244 -2.402 0.730 -0.220 0.320 -0.571
H -1.250 -2.326 -0.834 0.308 0.398 0.306
H 1.403 -0.748 -0.293 -0.170 -0.104 0.035

**O/C=C/C=C/C=C\c1ccncc1**

Energy above the relaxed shape: 0.540 eV

24
positions, forces
O 1.614 -4.204 -3.402 -0.021 0.050 -0.002
C 1.485 -3.765 -2.127 0.023 -0.057 -0.052
C 0.957 -2.595 -1.741 0.087 -0.171 0.136
C 0.862 -2.218 -0.352 1.224 -2.301 2.362
C 0.342 -1.054 0.088 0.110 -0.215 0.267
C 0.242 -0.735 1.494 -0.026 0.092 0.017
C -0.203 0.414 2.043 0.006 -0.020 -0.039
C -0.618 1.630 1.335 -0.017 0.013 0.025
C -1.692 2.384 1.815 0.010 -0.032 0.015
C -2.079 3.532 1.140 -0.032 0.026 0.012
N -1.474 3.993 0.042 0.023 -0.011 -0.011
C -0.430 3.286 -0.399 -0.006 0.015 -0.001
C 0.033 2.122 0.201 -0.004 -0.005 -0.005
H 1.263 -3.538 -4.001 0.011 -0.026 0.011
H 1.869 -4.487 -1.420 -0.009 0.019 0.014
H 0.583 -1.900 -2.487 -0.006 0.018 0.046
H 1.316 -3.071 0.523 -1.410 2.656 -2.719
H -0.045 -0.346 -0.634 0.006 -0.022 -0.047
H 0.522 -1.530 2.175 0.008 -0.027 -0.012
H -0.303 0.449 3.121 -0.001 0.004 0.006
H -2.228 2.070 2.701 0.009 0.005 -0.019
H -2.918 4.116 1.500 0.013 -0.006 -0.009
H 0.069 3.676 -1.278 -0.003 -0.003 0.008
H 0.908 1.625 -0.192 0.003 0.000 -0.004

**CC(=O)Cc1cccc([Si](C)(C)C)c1**

Energy above the relaxed shape: 5.722 eV

32
positions, forces
C -1.502 -3.489 1.671 -2.767 -0.584 0.010
C -0.057 -3.372 1.412 -1.469 2.170 -3.897
O 0.769 -3.043 2.177 2.073 0.136 3.048
C 0.280 -3.237 -0.089 5.100 7.389 3.709
C -0.078 -1.726 -0.715 -3.842 -7.129 -2.321
C -1.068 -1.842 -1.781 5.394 8.692 5.419
C -1.353 -0.506 -2.153 -6.180 -4.057 -6.157
C -1.160 0.671 -1.687 7.416 5.311 4.423
C 0.052 0.687 -0.682 -4.789 1.801 -2.806
Si 0.655 2.238 0.105 0.220 0.350 0.819
C -0.009 3.803 -0.700 -3.385 -2.468 -2.371
C 2.509 2.197 -0.124 3.385 0.851 1.568
C 0.102 2.224 1.914 6.978 -0.035 0.155
C 0.367 -0.541 -0.278 -0.450 0.010 -0.845
H -2.167 -2.756 1.071 1.561 -0.957 0.554
H -1.766 -3.268 2.732 0.291 -0.760 -0.712
H -1.835 -4.514 1.281 0.194 1.228 0.966
H -0.070 -3.979 -0.567 -2.801 -4.917 -4.245
H 1.427 -3.223 -0.116 -1.537 -0.478 -0.049
H -1.404 -2.645 -2.168 -2.307 -5.316 -2.695
H -2.126 -0.333 -3.010 1.086 -1.200 0.883
H -1.193 1.679 -2.149 -1.285 -1.124 -0.082
H 0.164 3.768 -1.816 0.172 0.082 1.029
H 0.408 4.687 -0.332 0.248 1.417 0.746
H -1.236 3.753 -0.696 2.980 0.511 0.484
H 3.089 3.173 0.365 -1.596 -2.352 -1.011
H 3.151 1.255 0.297 -1.810 2.118 -1.053
H 2.740 2.319 -1.207 -0.144 -0.356 0.585
H 0.601 1.369 2.471 -0.990 0.639 -0.710
H -0.855 2.316 2.085 -5.058 0.045 0.789
H 0.598 3.105 2.423 -0.477 -0.582 -0.609
H 0.926 -0.597 0.513 3.785 -0.436 4.372

**N#Cc1ccc([C@@H](C=O)/C=C\Br)cc1**

Energy above the relaxed shape: 4.010 eV

22
positions, forces
N 3.844 3.449 0.330 3.514 3.003 0.055
C 2.889 2.857 0.404 0.412 -0.159 -0.108
C 2.022 1.853 0.298 -4.798 -5.886 0.484
C 0.627 2.147 0.288 -0.710 2.185 -0.393
C -0.483 1.245 0.184 9.287 -3.679 0.781
C -0.040 -0.233 0.257 2.701 7.604 -0.861
C -1.056 -1.148 0.058 -1.597 0.192 7.379
C -2.007 -0.917 1.402 -3.656 -0.264 -0.392
O -3.243 -0.658 1.373 4.243 -0.587 -0.323
C -1.726 -1.221 -1.083 -7.082 2.342 -6.635
C -1.498 -1.971 -2.177 -0.812 0.779 0.017
Br -0.083 -3.234 -2.198 -0.154 0.213 -0.196
C 1.361 -0.519 0.306 -2.274 0.861 -0.447
C 2.370 0.431 0.344 -0.105 1.866 -0.128
H 0.476 3.317 0.327 -0.291 -2.491 -0.103
H -1.358 1.655 0.304 -5.016 1.407 0.236
H -0.716 -2.054 0.258 1.937 -4.485 1.137
H -1.549 -1.117 2.424 0.063 0.362 -1.224
H -2.791 -0.477 -1.076 3.129 -2.158 -0.492
H -2.111 -1.863 -3.105 0.766 -0.442 1.014
H 1.539 -1.549 0.148 0.764 -0.953 0.254
H 3.410 0.100 0.380 -0.321 0.287 -0.054

**C#CC/C=C/C=C/C=C/CC=C**

Energy above the relaxed shape: 6.515 eV

26
positions, forces
C -0.074 -4.072 3.752 30.776 -6.760 17.552
C -0.946 -3.891 3.263 -30.607 6.277 -15.909
C -2.284 -3.680 2.662 3.274 -1.301 -5.431
C -2.274 -2.615 1.483 11.304 -4.712 8.853
C -1.162 -2.035 1.178 6.020 4.134 -0.331
C -1.038 -0.943 0.184 -1.981 0.910 -1.713
C 0.037 -0.123 -0.203 1.064 -4.636 4.282
C 0.064 0.705 -1.301 5.076 3.501 0.640
C 1.176 1.560 -1.540 -2.155 -2.386 -0.346
C 1.148 2.540 -2.639 -1.077 2.994 1.376
C 1.442 3.947 -2.038 0.934 -0.754 -0.694
C 2.519 4.690 -2.317 0.532 -0.184 -0.696
H 0.825 -4.343 4.360 -1.480 0.628 -1.255
H -2.549 -4.628 2.080 0.360 0.834 0.910
H -3.085 -3.520 3.233 -2.591 0.795 2.920
H -3.055 -2.490 1.126 -12.631 2.317 -6.303
H -0.079 -2.021 1.738 -2.987 -1.111 -0.846
H -2.097 -0.779 -0.320 2.317 0.003 0.483
H 1.093 -0.317 0.422 -2.795 0.557 -1.756
H -0.808 1.004 -1.707 -2.835 0.430 -1.857
H 2.108 1.469 -1.007 0.063 -0.300 0.264
H 1.904 2.459 -3.384 0.236 -0.741 -0.918
H 0.101 2.659 -2.985 0.720 -0.558 -0.551
H 0.758 4.303 -1.321 -0.829 0.276 0.863
H 2.711 5.658 -1.798 -0.115 -0.925 -0.681
H 3.217 4.315 -3.123 -0.593 0.712 1.147

**C=C/C=C\C=N/Br**

Energy above the relaxed shape: 0.690 eV

13
positions, forces
C 2.315 -0.356 1.259 -1.540 4.813 0.440
C 1.106 0.161 0.765 3.332 -6.137 -0.543
C 0.290 -0.806 -0.040 -0.827 4.356 0.919
C -0.850 -0.384 -0.660 -0.282 -1.891 0.164
C -1.422 0.943 -0.631 -0.833 0.707 0.327
N -2.555 1.430 -1.059 1.019 -0.899 0.318
Br -3.645 0.131 -1.863 -0.420 -0.105 -0.395
H 2.982 0.426 1.793 -0.949 -1.793 -0.821
H 2.646 -1.341 1.127 0.255 -1.142 -0.119
H 0.898 1.148 0.848 -0.795 2.684 0.301
H 0.595 -1.803 -0.042 0.336 -1.393 -0.115
H -1.464 -1.205 -1.048 0.136 0.653 -0.366
H -0.944 1.714 -0.045 0.570 0.147 -0.107